**Effects of one substituent (computed, gas phase)**

Length of the C:O bond

substituent: molecule | length of the C:O bond (Å)
trifluoromethoxy: OCc1cc(OC(F)(F)F)on1 | 1.328
chloro: OCc1cc(Cl)on1 | 1.338
carboxy: O=C(O)c1cc(CO)no1 | 1.343
methylthio: CSc1cc(CO)no1 | 1.344
tert-butyl: CC(C)(C)c1cc(CO)no1 | 1.347

Length of the C=O bond

substituent: molecule | length of the C=O bond (Å)
carbamoyl: C=CN(C(N)=O)C(=O)O | 1.199
acetamido: C=CN(NC(C)=O)C(=O)O | 1.205
H: C=CNC(=O)O | 1.205
chloro: C=CN(Cl)C(=O)O | 1.206
dihydroxyboryl: C=CN(B(O)O)C(=O)O | 1.218

dimethylamino: C#CCN(C(=O)O)N(C)C | 1.203
4-(trifluoromethyl)phenyl: C#CCN(C(=O)O)c1ccc(C(F)(F)F)cc1 | 1.206
cyanomethyl: C#CCN(CC#N)C(=O)O | 1.209
tert-butyl: C#CCN(C(=O)O)C(C)(C)C | 1.212
carboxy: C#CCN(C(=O)O)C(=O)O | 1.219